## Conformers (computed, isolated molecules, atoms numbered as in the SMILES, hydrogens last, from a machine-learned potential, ±0.1 kcal/mol)

### C#CCOC(=O)c1cccc(N)c1

{"conformer": "1", "shape": "C2-C3-O4-C5 180°; C3-O4-C5-O6 0°; O4-C5-C7-C8 -1°; C10-C11-N12-H20 -27°", "delta_e_kcal_per_mol": 0.00}
{"conformer": "2", "shape": "C2-C3-O4-C5 179°; C3-O4-C5-O6 0°; O4-C5-C7-C8 179°; C10-C11-N12-H20 -28°", "delta_e_kcal_per_mol": 0.14}
{"conformer": "3", "shape": "C2-C3-O4-C5 -81°; C3-O4-C5-O6 -3°; O4-C5-C7-C8 -1°; C10-C11-N12-H20 159°", "delta_e_kcal_per_mol": 0.34}
{"conformer": "4", "shape": "C2-C3-O4-C5 -82°; C3-O4-C5-O6 -3°; O4-C5-C7-C8 178°; C10-C11-N12-H20 -28°", "delta_e_kcal_per_mol": 0.56}

### C#CCOC(=O)c1cccc(SC)c1

{"conformer": "1", "shape": "C2-C3-O4-C5 -179°; C3-O4-C5-O6 0°; O4-C5-C7-C8 1°; C10-C11-S12-C13 -179°", "delta_e_kcal_per_mol": 0.00}
{"conformer": "2", "shape": "C2-C3-O4-C5 -180°; C3-O4-C5-O6 0°; O4-C5-C7-C8 -180°; C10-C11-S12-C13 -179°", "delta_e_kcal_per_mol": 0.12}